Conformers, computed (gas phase, atoms numbered as in the SMILES, hydrogens last, ±0.1 kcal/mol)

CN(C)[C@@H]1N[C@]2([Si](C)(C)C)CC[C@@H]3CCC[C@]32O1

conformer  shape                                ΔE (kcal/mol)
1          C1-N2-C4-N5 -64°; N5-C6-Si7-C8 174°  0.00
2          C1-N2-C4-N5 -172°; N5-C6-Si7-C8 56°  0.72
3          C1-N2-C4-N5 172°; N5-C6-Si7-C8 178°  1.59
4          C1-N2-C4-N5 -68°; N5-C6-Si7-C8 54°   2.57

CN(C)[C@@H]1N[C@@H]2CCC[C@@]2(C(F)(F)F)C[C@H]1C(C)(C)C

conformer  shape                                                                                                                                                                   ΔE (kcal/mol)
1          C1-N2-C4-N5 -67°; C9-C10-C11-F12 -163°; C15-C16-C17-C18 -156°; N2 on C4 equatorial; C7 on C6 equatorial; C9 on C10 equatorial; C11 on C10 axial; C17 on C16 equatorial  0.00
2          C1-N2-C4-N5 55°; C9-C10-C11-F12 -170°; C15-C16-C17-C18 83°; N2 on C4 equatorial; C7 on C6 equatorial; C9 on C10 equatorial; C11 on C10 axial; C17 on C16 equatorial     1.34

CN(C)[C@@H]1N[C@@H]2CCC[C@]2(C(F)(F)F)C[C@@H]1C(C)(C)C

conformer  shape                                                                                                                                                           ΔE (kcal/mol)
1          C1-N2-C4-N5 -76°; C9-C10-C11-F12 61°; C15-C16-C17-C18 66°                                                                                                       0.00
2          C1-N2-C4-N5 -74°; C9-C10-C11-F12 179°; C15-C16-C17-C18 -177°                                                                                                    0.60
3          C1-N2-C4-N5 53°; C9-C10-C11-F12 -178°; C15-C16-C17-C18 -178°                                                                                                    3.37
4          C1-N2-C4-N5 61°; C9-C10-C11-F12 180°; C15-C16-C17-C18 -58°                                                                                                      5.09
5          C1-N2-C4-N5 -165°; C9-C10-C11-F12 50°; C15-C16-C17-C18 33°; N2 on C4 equatorial; C7 on C6 equatorial; C9 on C10 axial; C11 on C10 equatorial; C17 on C16 axial  6.09

CN(C)[C@@H]1N[C@H]2CCC[C@@]2(C(F)(F)F)C[C@@H]1C(C)(C)C

conformer  shape                                                                                                                                                              ΔE (kcal/mol)
1          C1-N2-C4-N5 -72°; C9-C10-C11-F12 -49°; C15-C16-C17-C18 -176°; N2 on C4 axial; C7 on C6 equatorial; C9 on C10 axial; C11 on C10 equatorial; C17 on C16 equatorial   0.00
2          C1-N2-C4-N5 -77°; C9-C10-C11-F12 -52°; C15-C16-C17-C18 66°                                                                                                         0.59
3          C1-N2-C4-N5 -47°; C9-C10-C11-F12 -171°; C15-C16-C17-C18 -164°; N2 on C4 axial; C7 on C6 equatorial; C9 on C10 axial; C11 on C10 equatorial; C17 on C16 equatorial  4.42
4          C1-N2-C4-N5 83°; C9-C10-C11-F12 70°; C15-C16-C17-C18 180°; N2 on C4 axial; C7 on C6 equatorial; C9 on C10 axial; C11 on C10 equatorial; C17 on C16 equatorial      4.53

CN(C)[C@@H]1N[C@@H]2CCN[C@@]2(NC(=O)c2ccccc2)CS1

conformer  shape                                                                                                                                                                                                ΔE (kcal/mol)
1          C1-N2-C4-N5 -166°; N9-C10-N11-C12 61°; C10-N11-C12-O13 -8°; N11-C12-C14-C15 20°; N2 on C4 equatorial; C7 on C6 equatorial; N9 on C10 equatorial; N11 on C10 axial; hydrogen bond N9-H···O13 2.25 Å   0.00
2          C1-N2-C4-N5 50°; N9-C10-N11-C12 61°; C10-N11-C12-O13 -8°; N11-C12-C14-C15 -162°; N2 on C4 equatorial; C7 on C6 equatorial; N9 on C10 equatorial; N11 on C10 axial; hydrogen bond N9-H···O13 2.26 Å   2.79
3          C1-N2-C4-N5 176°; N9-C10-N11-C12 56°; C10-N11-C12-O13 -8°; N11-C12-C14-C15 23°; N2 on C4 equatorial; C7 on C6 equatorial; N9 on C10 equatorial; N11 on C10 axial; hydrogen bond N9-H···O13 2.15 Å    4.20
4          C1-N2-C4-N5 177°; N9-C10-N11-C12 57°; C10-N11-C12-O13 -16°; N11-C12-C14-C15 -33°; N2 on C4 equatorial; C7 on C6 equatorial; N9 on C10 equatorial; N11 on C10 axial; hydrogen bond N9-H···O13 2.14 Å  4.29
5          C1-N2-C4-N5 63°; N9-C10-N11-C12 56°; C10-N11-C12-O13 -9°; N11-C12-C14-C15 23°; N2 on C4 equatorial; C7 on C6 equatorial; N9 on C10 equatorial; N11 on C10 axial; hydrogen bond N9-H···O13 2.15 Å     4.60

CN(C)[C@@H]1NC[C@@H](NN)N1

conformer  shape                                                                                   ΔE (kcal/mol)
1          C1-N2-C4-N5 -58°; C6-C7-N8-N9 170°; C7-N8-N9-H23 86°                                    0.00
2          C1-N2-C4-N5 -178°; C6-C7-N8-N9 77°; C7-N8-N9-H23 -85°; hydrogen bond N9-H···N10 2.28 Å  0.89
3          C1-N2-C4-N5 180°; C6-C7-N8-N9 -180°; C7-N8-N9-H23 167°                                  0.91
4          C1-N2-C4-N5 -180°; C6-C7-N8-N9 -71°; C7-N8-N9-H23 155°                                  2.39
5          C1-N2-C4-N5 -58°; C6-C7-N8-N9 -75°; C7-N8-N9-H23 86°                                    2.51